**Bond lengths and angles (calculated, gas phase, atoms numbered as in the SMILES, hydrogens last)**

C=C(O)CCC

bond: length (Å)
C1=C2: 1.334
C2-O3: 1.368
C2-C4: 1.493
C4-C5: 1.530
C5-C6: 1.521

angle: value (degrees)
C1-C2-O3: 123.5
C1-C2-C4: 125.4
O3-C2-C4: 111.1
C2-C4-C5: 112.9
C4-C5-C6: 112.7

CC(=O)[C@H]1C[C@H]2N[C@H](NO)C[C@@H]21

bond: length (Å)
C1-C2: 1.506
C2=O3: 1.212
C2-C4: 1.505
C4-C5: 1.565
C5-C6: 1.543
C6-N7: 1.459
N7-C8: 1.511
C8-N9: 1.443
N9-O10: 1.422
C8-C11: 1.578
C11-C12: 1.513
C12-C4: 1.569
C12-C6: 1.500

angle: value (degrees)
C1-C2-O3: 122.3
C1-C2-C4: 116.2
O3-C2-C4: 121.5
C2-C4-C5: 118.9
C2-C4-C12: 114.3
C5-C4-C12: 85.6
C4-C5-C6: 85.0
C5-C6-N7: 137.3
C5-C6-C12: 88.8
N7-C6-C12: 105.8
C6-N7-C8: 100.5
N7-C8-N9: 111.1
N7-C8-C11: 109.7
N9-C8-C11: 108.6

OB(O)c1nnco1

bond: length (Å)
O1-B2: 1.349
B2-O3: 1.352
B2-C4: 1.568
C4:N5: 1.296
N5:N6: 1.396
N6:C7: 1.288
C7:O8: 1.347
O8:C4: 1.361

angle: value (degrees)
O1-B2-O3: 122.3
O1-B2-C4: 119.4
O3-B2-C4: 118.4
B2-C4-N5: 124.1
B2-C4-O8: 124.1
N5-C4-O8: 111.8
C4-N5-N6: 107.0
N5-N6-C7: 105.0
N6-C7-O8: 114.0
C7-O8-C4: 102.2

CP(C)[C@H]1CCC[C@]2(C(=O)O)[C@H](C(C)(C)C)SC[C@H]12

bond: length (Å)
C1-P2: 1.839
P2-C3: 1.835
P2-C4: 1.866
C4-C5: 1.534
C5-C6: 1.523
C6-C7: 1.528
C7-C8: 1.531
C8-C9: 1.526
C9=O10: 1.207
C9-O11: 1.344
C8-C12: 1.559
C12-C13: 1.549
C13-C14: 1.530
C13-C15: 1.534
C13-C16: 1.529
C12-S17: 1.834
S17-C18: 1.809
C18-C19: 1.530
C19-C4: 1.538
C19-C8: 1.553

angle: value (degrees)
C1-P2-C3: 98.4
C1-P2-C4: 98.3
C3-P2-C4: 99.7
P2-C4-C5: 110.8
P2-C4-C19: 113.7
C5-C4-C19: 111.0
C4-C5-C6: 111.9
C5-C6-C7: 112.2
C6-C7-C8: 113.1
C7-C8-C9: 113.5
C7-C8-C12: 115.2
C7-C8-C19: 110.2
C9-C8-C12: 106.7
C9-C8-C19: 107.4

CP(C)[C@H]1CCC[C@]2(C(=O)O)[C@H]1CS[C@@H]2C(C)(C)C

bond: length (Å)
C1-P2: 1.839
P2-C3: 1.838
P2-C4: 1.857
C4-C5: 1.530
C5-C6: 1.524
C6-C7: 1.528
C7-C8: 1.530
C8-C9: 1.522
C9=O10: 1.204
C9-O11: 1.353
C8-C12: 1.553
C12-C13: 1.528
C13-S14: 1.812
S14-C15: 1.837
C15-C16: 1.550
C16-C17: 1.529
C16-C18: 1.534
C16-C19: 1.530
C12-C4: 1.534
C15-C8: 1.555

angle: value (degrees)
C1-P2-C3: 98.3
C1-P2-C4: 99.6
C3-P2-C4: 99.1
P2-C4-C5: 110.9
P2-C4-C12: 111.1
C5-C4-C12: 111.3
C4-C5-C6: 111.3
C5-C6-C7: 112.8
C6-C7-C8: 113.2
C7-C8-C9: 109.6
C7-C8-C12: 110.1
C7-C8-C15: 115.0
C9-C8-C12: 108.7
C9-C8-C15: 109.7

NCc1c(CO)ncnc1C(F)(F)F

bond: length (Å)
N1-C2: 1.470
C2-C3: 1.507
C3:C4: 1.406
C4-C5: 1.509
C5-O6: 1.410
C4:N7: 1.334
N7:C8: 1.331
C8:N9: 1.328
N9:C10: 1.330
C10-C11: 1.519
C11-F12: 1.346
C11-F13: 1.318
C11-F14: 1.340
C10:C3: 1.391

angle: value (degrees)
N1-C2-C3: 110.1
C2-C3-C4: 121.2
C2-C3-C10: 123.6
C4-C3-C10: 115.2
C3-C4-C5: 121.8
C3-C4-N7: 121.7
C5-C4-N7: 116.5
C4-C5-O6: 111.9
C4-N7-C8: 117.0
N7-C8-N9: 126.7
C8-N9-C10: 115.6
N9-C10-C11: 115.1
N9-C10-C3: 123.8
C11-C10-C3: 121.2